## Electron affinities of radicals (calculated, gas phase, 298.15 K, from a machine-learned potential, ±2 kJ/mol)

{"radical": "NCCO[SiH2][CH]C(=O)O", "anion": "NCCO[SiH2][CH-]C(=O)O", "electron_affinity_kj_per_mol": 259}
{"radical": "NCCO[SiH2]CC([O])=O", "anion": "NCCO[SiH2]CC(=O)[O-]", "electron_affinity_kj_per_mol": 359}